# Vibrations of C[S@](=O)Cc1ccc(C(F)(F)F)cc1, C9H9F3OS, calculated (gas phase, harmonic)

Harmonic vibrations (cm^-1): 10, 46, 49, 87, 119, 169, 216, 243, 260, 299, 319, 352, 383, 408, 420, 452, 512, 584, 597, 636, 639, 658, 696, 756, 771, 832, 853, 862, 874, 951, 972, 982, 992, 1038, 1091, 1105, 1126, 1164, 1178, 1208, 1209, 1229, 1268, 1332, 1336, 1351, 1358, 1448, 1450, 1458, 1473, 1559, 1627, 1668, 3043, 3059, 3119, 3149, 3160, 3178, 3205, 3211, 3218
Zero-point energy: 437 kJ/mol
Entropy at 298.15 K (vibrations below 60 cm^-1 counted as 60): 482.6 J/(mol K)
Rotational constants (GHz): 1.556, 0.271, 0.263